# Conformers, computed (isolated molecules, atoms numbered as in the SMILES, hydrogens last, ±0.4 kJ/mol)

## C=CO[C@H](/C=C\N(C)C)c1ccc(Cl)cc1

conformer: shape | energy above the lowest (kJ/mol)
- 1: C1-C2-O3-C4 -2°; C2-O3-C4-C5 -165°; O3-C4-C5-C6 84°; C5-C6-N7-C8 154°; O3-C4-C10-C11 -151° | 0.0
- 2: C1-C2-O3-C4 -2°; C2-O3-C4-C5 -165°; O3-C4-C5-C6 95°; C5-C6-N7-C8 -28°; O3-C4-C10-C11 32° | 3.8
- 3: C1-C2-O3-C4 -3°; C2-O3-C4-C5 -165°; O3-C4-C5-C6 85°; C5-C6-N7-C8 -156°; O3-C4-C10-C11 -152° | 4.9
- 4: C1-C2-O3-C4 3°; C2-O3-C4-C5 -77°; O3-C4-C5-C6 123°; C5-C6-N7-C8 175°; O3-C4-C10-C11 -41° | 5.5

## C#CC[C@H]1C(=O)NC(=O)[C@H]1[SiH3]

- 1: C2-C3-C4-C5 170° | 0.0
- 2: C2-C3-C4-C5 -63° | 1.6
- 3: C2-C3-C4-C5 73° | 11.7

## C#CC[C@H]1C(=O)NC(=O)[C@@H]1[SiH3]

- 1: C2-C3-C4-C5 -64° | 0.0
- 2: C2-C3-C4-C5 180° | 1.3
- 3: C2-C3-C4-C5 68° | 13.3

## NC(=O)CC(=S)c1ccc(F)cc1

- 1: H14-N1-C2-O3 169°; N1-C2-C4-C5 73°; C2-C4-C5-S6 -91°; C4-C5-C7-C8 -16° | 0.0
- 2: H14-N1-C2-O3 170°; N1-C2-C4-C5 69°; C2-C4-C5-S6 -93°; C4-C5-C7-C8 167° | 0.0
- 3: H14-N1-C2-O3 12°; N1-C2-C4-C5 -172°; C2-C4-C5-S6 -108°; C4-C5-C7-C8 -1° | 15.3

## CC(=O)CC[C@H](O)[C@H](O)Cl

- 1: C1-C2-C4-C5 178°; C2-C4-C5-C6 83°; C4-C5-C6-O7 -54°; C5-C6-O7-H19 -33°; C5-C6-C8-O9 177°; hydrogen bond O7-H···O3 2.01 Å; hydrogen bond O9-H···O7 2.14 Å | 0.0
- 2: C1-C2-C4-C5 175°; C2-C4-C5-C6 88°; C4-C5-C6-O7 56°; C5-C6-O7-H19 -178°; C5-C6-C8-O9 -61°; hydrogen bond O9-H···O3 1.92 Å | 5.9
- 3: C1-C2-C4-C5 -178°; C2-C4-C5-C6 179°; C4-C5-C6-O7 -62°; C5-C6-O7-H19 -61°; C5-C6-C8-O9 -177°; hydrogen bond O9-H···O7 2.25 Å | 6.7
- 4: C1-C2-C4-C5 -77°; C2-C4-C5-C6 -55°; C4-C5-C6-O7 73°; C5-C6-O7-H19 -114°; C5-C6-C8-O9 86°; hydrogen bond O7-H···O9 2.13 Å; hydrogen bond O9-H···O3 1.84 Å | 13.0
- 5: C1-C2-C4-C5 69°; C2-C4-C5-C6 170°; C4-C5-C6-O7 179°; C5-C6-O7-H19 -57°; C5-C6-C8-O9 178°; hydrogen bond O9-H···O7 2.18 Å | 13.1

## C[S@](=O)/C=C/[C@@H](O)CCl

- 1: C1-S2-C4-C5 119°; C4-C5-C6-O7 -1°; C5-C6-O7-H16 176°; C5-C6-C8-Cl9 178° | 0.0
- 2: C1-S2-C4-C5 116°; C4-C5-C6-O7 3°; C5-C6-O7-H16 75°; C5-C6-C8-Cl9 -67° | 3.2
- 3: C1-S2-C4-C5 -123°; C4-C5-C6-O7 -7°; C5-C6-O7-H16 173°; C5-C6-C8-Cl9 178° | 10.4
- 4: C1-S2-C4-C5 118°; C4-C5-C6-O7 116°; C5-C6-O7-H16 70°; C5-C6-C8-Cl9 -65° | 10.8
- 5: C1-S2-C4-C5 116°; C4-C5-C6-O7 -12°; C5-C6-O7-H16 -62°; C5-C6-C8-Cl9 -60° | 12.0

18
C[S@](=O)/C=C/[C@@H](O)CCl conformer 1, 0.0 kJ/mol
C -0.4740 -2.8867 -1.1644
S 0.1844 -1.5012 -2.1041
O 1.6567 -1.5342 -1.9485
C -0.4319 -0.2429 -1.0182
C 0.4351 0.5704 -0.4253
C 0.0343 1.6920 0.4777
O -1.3709 1.7410 0.5617
C 0.6615 1.4712 1.8449
Cl 0.2460 2.8283 2.9323
H -0.0167 -2.8742 -0.1777
H -1.5564 -2.7935 -1.0976
H -0.2061 -3.7922 -1.7025
H -1.5053 -0.1413 -0.9301
H 1.4950 0.4116 -0.5961
H 0.4269 2.6310 0.0699
H -1.5958 2.4265 1.1973
H 0.2723 0.5649 2.2993
H 1.7449 1.4292 1.7815

18
C[S@](=O)/C=C/[C@@H](O)CCl conformer 2, 3.2 kJ/mol
C -1.2162 -2.7417 0.5113
S 0.3477 -2.4956 -0.3435
O 1.4023 -2.4708 0.6954
C 0.0263 -0.8129 -0.8073
C 0.8019 0.1449 -0.3146
C 0.6611 1.5992 -0.6550
O -0.4262 1.8741 -1.5056
C 0.6124 2.4584 0.5999
Cl -0.8868 2.1341 1.5185
H -1.2156 -3.7617 0.8869
H -2.0379 -2.5998 -0.1889
H -1.2684 -2.0274 1.3302
H -0.7601 -0.6417 -1.5310
H 1.5868 -0.1400 0.3802
H 1.5543 1.9121 -1.2036
H -1.2256 1.8143 -0.9711
H 1.4472 2.2434 1.2607
H 0.5969 3.5112 0.3376

18
C[S@](=O)/C=C/[C@@H](O)CCl conformer 3, 10.4 kJ/mol
C 2.3711 -0.2364 -2.3286
S 0.5854 -0.4346 -2.3447
O 0.0641 0.5872 -3.2810
C 0.3209 0.1766 -0.7027
C -0.3007 -0.5855 0.1931
C -0.6336 -0.1396 1.5826
O -0.0431 1.1150 1.8184
C -2.1471 -0.0736 1.7213
Cl -2.5858 0.3971 3.3883
H 2.6039 0.8054 -2.1165
H 2.8010 -0.8967 -1.5778
H 2.7244 -0.5053 -3.3211
H 0.6296 1.1951 -0.5018
H -0.6114 -1.5894 -0.0763
H -0.2566 -0.8842 2.2936
H -0.3603 1.4268 2.6713
H -2.5544 0.6807 1.0541
H -2.6073 -1.0384 1.5280

18
C[S@](=O)/C=C/[C@@H](O)CCl conformer 4, 10.8 kJ/mol
C -0.3724 -0.5365 -3.2517
S -1.0293 -1.3643 -1.7957
O -2.3063 -0.6983 -1.4598
C 0.2002 -0.7451 -0.6724
C -0.1709 0.0280 0.3428
C 0.7906 0.5572 1.3660
O 0.8700 1.9676 1.3217
C 0.4639 0.0711 2.7699
Cl -1.1070 0.7246 3.3170
H -1.0153 -0.8082 -4.0851
H 0.6443 -0.8801 -3.4351
H -0.4006 0.5365 -3.0760
H 1.2168 -1.0815 -0.8410
H -1.2183 0.2987 0.4327
H 1.7961 0.1997 1.1354
H 0.0354 2.3155 1.6524
H 0.3918 -1.0119 2.8061
H 1.2109 0.4270 3.4727